**Computed conformers (gas phase, atoms numbered as in the SMILES, hydrogens last, ±0.004 eV)**

OCC[C@@H]1CC[C@@H]2O[C@@H](Br)[C@H](F)[C@@H]2C1

conformer,shape,energy above the lowest (eV)
1,H15-O1-C2-C3 177°; O1-C2-C3-C4 57°; C2-C3-C4-C5 -178°; C3 on C4 equatorial; O8 on C7 axial; C11 on C13 equatorial,0.000
2,H15-O1-C2-C3 -177°; O1-C2-C3-C4 -58°; C2-C3-C4-C5 -62°; C3 on C4 equatorial; O8 on C7 axial; C11 on C13 equatorial,0.003
3,H15-O1-C2-C3 -69°; O1-C2-C3-C4 62°; C2-C3-C4-C5 -176°; C3 on C4 equatorial; O8 on C7 axial; C11 on C13 equatorial,0.039
4,H15-O1-C2-C3 68°; O1-C2-C3-C4 -62°; C2-C3-C4-C5 -62°; C3 on C4 equatorial; O8 on C7 axial; C11 on C13 equatorial,0.039
5,H15-O1-C2-C3 176°; O1-C2-C3-C4 174°; C2-C3-C4-C5 -175°; C3 on C4 equatorial; O8 on C7 axial; C11 on C13 equatorial,0.042

CP(C)[C@@H]1CSCC[C@@H](O)[C@@H]1N

conformer,shape,energy above the lowest (eV)
1,C1-P2-C4-C5 -65°; C8-C9-O10-H27 53°; C9-C11-N12-H29 176°,0.000
2,C1-P2-C4-C5 -65°; C8-C9-O10-H27 162°; C9-C11-N12-H29 157°; hydrogen bond O10-H···N12 2.10 Å,0.012
3,C1-P2-C4-C5 -157°; C8-C9-O10-H27 161°; C9-C11-N12-H29 167°; hydrogen bond O10-H···N12 2.07 Å,0.045
4,C1-P2-C4-C5 -68°; C8-C9-O10-H27 53°; C9-C11-N12-H29 -74°,0.051
5,C1-P2-C4-C5 35°; C8-C9-O10-H27 -66°; C9-C11-N12-H29 -83°,0.078

CP(C)[C@@H]1CSCC[C@@H](O)[C@H]1N

conformer,shape,energy above the lowest (eV)
1,C1-P2-C4-C5 88°; C8-C9-O10-H27 73°; C9-C11-N12-H29 -159°,0.000
2,C1-P2-C4-C5 -60°; C8-C9-O10-H27 167°; C9-C11-N12-H29 -74°; hydrogen bond O10-H···N12 2.04 Å,0.026
3,C1-P2-C4-C5 39°; C8-C9-O10-H27 -51°; C9-C11-N12-H29 -175°,0.053
4,C1-P2-C4-C5 39°; C8-C9-O10-H27 -164°; C9-C11-N12-H29 -172°,0.068
5,C1-P2-C4-C5 -77°; C8-C9-O10-H27 -52°; C9-C11-N12-H29 -172°,0.104

CP(C)[C@@H]1CSCC[C@H](O)[C@@H]1N

conformer,shape,energy above the lowest (eV)
1,C1-P2-C4-C5 -164°; C8-C9-O10-H27 166°; C9-C11-N12-H29 56°,0.000
2,C1-P2-C4-C5 -146°; C8-C9-O10-H27 -169°; C9-C11-N12-H29 57°,0.012
3,C1-P2-C4-C5 -136°; C8-C9-O10-H27 -170°; C9-C11-N12-H29 -51°,0.042
4,C1-P2-C4-C5 -71°; C8-C9-O10-H27 46°; C9-C11-N12-H29 164°,0.053
5,C1-P2-C4-C5 -65°; C8-C9-O10-H27 167°; C9-C11-N12-H29 58°,0.077

CP(C)[C@@H]1CSCC[C@H](O)[C@H]1N

conformer,shape,energy above the lowest (eV)
1,C1-P2-C4-C5 40°; C8-C9-O10-H27 -160°; C9-C11-N12-H29 75°; hydrogen bond O10-H···N12 2.03 Å,0.000
2,C1-P2-C4-C5 39°; C8-C9-O10-H27 -164°; C9-C11-N12-H29 -170°; hydrogen bond O10-H···N12 2.07 Å,0.064
3,C1-P2-C4-C5 -154°; C8-C9-O10-H27 -165°; C9-C11-N12-H29 -173°; hydrogen bond O10-H···N12 2.15 Å,0.093
4,C1-P2-C4-C5 -121°; C8-C9-O10-H27 -138°; C9-C11-N12-H29 91°; hydrogen bond O10-H···N12 1.89 Å,0.098
5,C1-P2-C4-C5 -60°; C8-C9-O10-H27 168°; C9-C11-N12-H29 177°,0.131

NCc1ccc2nc[nH]c2c1

conformer,shape,energy above the lowest (eV)
1,H12-N1-C2-C3 69°; N1-C2-C3-C4 -151°,0.000
2,H12-N1-C2-C3 55°; N1-C2-C3-C4 79°,0.011
3,H12-N1-C2-C3 -178°; N1-C2-C3-C4 51°,0.021